Bonds broken and formed, computed (isolated molecules, 298.15 K, bond dissociation enthalpies in kJ/mol, ±2 kJ/mol)

CSC1(CC(=O)Nc2ncon2)CC1 + CCl -> C + CSC1(CC(=O)Nc2noc(Cl)n2)CC1: ΔH -6 kJ/mol
  broken: H-C in CSC1(CC(=O)Nc2ncon2)CC1 496, C-Cl in CCl 350
  formed: H-C in C 438, C-Cl in CSC1(CC(=O)Nc2noc(Cl)n2)CC1 414

C=C(F)C1CC1 + ClCl -> Cl + FC(=CCl)C1CC1: ΔH -108 kJ/mol
  broken: H-C in C=C(F)C1CC1 482, Cl-Cl in ClCl 242
  formed: H-Cl in Cl 431, C-Cl in FC(=CCl)C1CC1 401